# Computed reaction enthalpies from bond strengths (isolated molecules, 298.15 K, bond dissociation enthalpies in kJ/mol, from a machine-learned potential, ±2 kJ/mol)

O=C(O)c1nc(Cl)no1 + Cl -> Clc1noc(Cl)n1 + O=CO
Broken: C-C in O=C(O)c1nc(Cl)no1 438.9, Cl-H in Cl 431.1
Formed: C-Cl in Clc1noc(Cl)n1 415.1, C-H in O=CO 411.6
ΔH = 870.0 - 826.7 = 43.3 kJ/mol